Computed bond strengths (isolated molecules, 298.15 K, from a machine-learned potential, ±1.8 kJ/mol)

**C=CCC1CC1S**

bond	radicals formed	bond dissociation enthalpy (kJ/mol)
C-C	[CH]=C + [CH2]C1CC1S	408.2
C-C	[CH2]C=C + SC1[CH]C1	351.1
C-S	C=CCC1[CH]C1 + [SH]	351.5
C-H	[CH]=CCC1CC1S + [H]	464.8
C-H	C=[C]CC1CC1S + [H]	451.4
C-H	C=C[CH]C1CC1S + [H]	350.5
C-H	C=CC[C]1CC1S + [H]	440.8
C-H	C=CCC1[CH]C1S + [H]	454.3
C-H	C=CCC1C[C]1S + [H]	419.5
S-H	C=CCC1CC1[S] + [H]	347.3

**CC#CC1CC1N**

bond	radicals formed	bond dissociation enthalpy (kJ/mol)
C-C	[CH3] + [C]#CC1CC1N	511.4
C-C	[C]#CC + NC1[CH]C1	562.4
C-N	CC#CC1[CH]C1 + [NH2]	402.5
C-H	[CH2]C#CC1CC1N + [H]	375.7
C-H	CC#C[C]1CC1N + [H]	418.0
C-H	CC#CC1[CH]C1N + [H]	454.1
C-H	CC#CC1C[C]1N + [H]	418.1
N-H	CC#CC1CC1[NH] + [H]	404.0

**CC(=O)C1CC1S**

bond	radicals formed	bond dissociation enthalpy (kJ/mol)
C-C	[CH3] + O=[C]C1CC1S	358.3
C-C	C[C]=O + SC1[CH]C1	396.3
C-S	CC(=O)C1[CH]C1 + [SH]	350.6
C-H	[CH2]C(=O)C1CC1S + [H]	402.5
C-H	CC(=O)[C]1CC1S + [H]	440.4
C-H	CC(=O)C1[CH]C1S + [H]	458.2
C-H	CC(=O)C1C[C]1S + [H]	429.2
S-H	CC(=O)C1CC1[S] + [H]	350.5